Enthalpies of isomers, computed (gas phase, 298.15 K)

C9H13N3O3 (±1 kJ/mol)

| isomer | ΔH relative to the lowest isomer listed (kJ/mol) |
| --- | --- |
| Oc1cnc(CO[C@@H]2CC[C@@H](O)N2)cn1 | 2.7 |
| Oc1cnc(CO[C@@H]2CC[C@H](O)N2)cn1 | 0.0 |

C8H14O3 (±2 kJ/mol)

| isomer | ΔH relative to the lowest isomer listed (kJ/mol) |
| --- | --- |
| COCOC(=O)CC1CCC1 | 157.4 |
| C=CCCC(=O)OCCOC | 154.7 |
| CC[C@@H](C)OC(=O)C[C@@H]1CO1 | 135.3 |
| CC(C)(C)CC(=O)OCC=O | 50.4 |
| CC(C)(C)COC(=O)CC=O | 46.7 |
| CCCC(=O)O[C@@H](C)CC=O | 41.1 |
| CC(=O)COC(=O)CC(C)C | 25.9 |
| CC(=O)CC[C@@H](C)OC(C)=O | 0.0 |

C2H5FO (±0.9 kJ/mol)

| isomer | ΔH relative to the lowest isomer listed (kJ/mol) |
| --- | --- |
| COCF | 69.4 |
| OCCF | 51.9 |
| C[C@@H](O)F | 0.0 |

C6H12O3 (±1.7 kJ/mol)

| isomer | ΔH relative to the lowest isomer listed (kJ/mol) |
| --- | --- |
| COC/C(O)=C/CCO | 53.5 |
| OCC/C=C(\O)CCO | 0.0 |

C10H10BFO4 (±3 kJ/mol)

| isomer | ΔH relative to the lowest isomer listed (kJ/mol) |
| --- | --- |
| O=C(/C=C\[C@@H](O)B(O)O)c1ccc(F)cc1 | 84.1 |
| O=C(CCC(=O)c1ccc(F)cc1)B(O)O | 51.6 |
| O=C1OC[C@@H](B(O)O)[C@@H]1c1ccc(F)cc1 | 0.0 |

C10H14OS (±0.9 kJ/mol)

| isomer | ΔH relative to the lowest isomer listed (kJ/mol) |
| --- | --- |
| CC(C)/C=C(/O)Cc1cccs1 | 6.6 |
| CC(C)/C=C(\O)Cc1cccs1 | 0.0 |

C6H6ClF3O (±0.9 kJ/mol)

| isomer | ΔH relative to the lowest isomer listed (kJ/mol) |
| --- | --- |
| O=C(/C=C\CC(F)(F)F)CCl | 2.4 |
| O=C(/C=C/CC(F)(F)F)CCl | 0.0 |

C9H13O2P (±0.9 kJ/mol)

| isomer | ΔH relative to the lowest isomer listed (kJ/mol) |
| --- | --- |
| C=C/C=C(\C(=O)P(C)C)[C@@H]1CO1 | 6.4 |
| C=C/C=C(/C(=O)P(C)C)[C@@H]1CO1 | 0.0 |